**Vibrations, computed (gas phase, harmonic)**

FC\C=C/C=C/C=C/[C@@H]1CO1, C9H11FO:

Frequencies (harmonic, cm-1): 28, 40, 65, 84, 114, 167, 215, 229, 270, 317, 348, 448, 467, 518, 549, 631, 765, 820, 849, 865, 893, 951, 959, 981, 996, 1022, 1027, 1054, 1096, 1139, 1151, 1162, 1175, 1205, 1237, 1259, 1277, 1285, 1311, 1324, 1335, 1393, 1427, 1463, 1520, 1528, 1639, 1690, 1700, 3063, 3108, 3126, 3140, 3142, 3149, 3151, 3160, 3171, 3182, 3204
Zero-point energy: 470.0 kJ/mol
Entropy at 298.15 K (vibrations below 60 cm^-1 counted as 60): 453.2 J/(mol K)
Rotational constants (GHz): 4.635, 0.254, 0.247

FC/C=C/C=C/C=C/c1ccccc1, C13H13F:

Frequencies (harmonic, cm-1): 23, 38, 45, 66, 122, 132, 164, 205, 232, 270, 303, 351, 408, 426, 431, 512, 534, 566, 627, 632, 700, 758, 810, 849, 853, 861, 897, 928, 947, 983, 986, 987, 1004, 1016, 1025, 1030, 1049, 1100, 1125, 1163, 1173, 1185, 1201, 1223, 1242, 1261, 1297, 1321, 1325, 1330, 1336, 1359, 1377, 1415, 1484, 1515, 1532, 1622, 1641, 1650, 1673, 1700, 3053, 3108, 3139, 3139, 3140, 3151, 3159, 3162, 3173, 3182, 3192, 3200, 3209
Zero-point energy: 580.3 kJ/mol
Entropy at 298.15 K (vibrations below 60 cm^-1 counted as 60): 488.2 J/(mol K)
Rotational constants (GHz): 3.732, 0.151, 0.147